## Molecules in contact (calculated, gas phase, best geometry found, against the relaxed molecules far apart, from a machine-learned potential, ±0.004 eV)

pair                                          energy gained on contact (eV)
2-propanol, CC(C)O with acetic acid, CC(=O)O  0.195

20
CC(C)O and CC(=O)O, energy gained on contact 0.195 eV
C -0.0527 -1.9562 -2.1428
C -0.3313 -1.4766 -0.7365
C 0.9423 -1.3384 0.0789
O -0.9966 -0.2234 -0.8603
H -0.9789 -2.0265 -2.7090
H 0.4261 -2.9342 -2.1275
H 0.6076 -1.2519 -2.6486
H -0.9981 -2.1917 -0.2415
H 1.4503 -2.2985 0.1689
H 0.7278 -0.9757 1.0848
H 1.6177 -0.6328 -0.4058
H -1.2352 0.0810 0.0204
C 0.2020 2.6488 0.5627
C -0.1112 2.0005 1.8716
O 0.4705 2.1559 2.9097
O -1.1895 1.1730 1.7784
H 1.1213 3.2145 0.6543
H 0.2810 1.8943 -0.2175
H -0.6175 3.3129 0.2928
H -1.3356 0.8250 2.6670